Enthalpies of homolysis, computed (isolated molecules, 298.15 K, from a machine-learned potential, ±2 kJ/mol):

N#Cc1ncc(S)cn1

{"bond": "C-C", "radicals_formed": "[C]#N + Sc1cn[c]nc1", "enthalpy_of_homolysis_kj_per_mol": 526}
{"bond": "C-S", "radicals_formed": "N#Cc1nc[c]cn1 + sulfanyl radical, [SH]", "enthalpy_of_homolysis_kj_per_mol": 373}
{"bond": "C-H", "radicals_formed": "N#Cc1n[c]c(S)cn1 + hydrogen atom, [H]", "enthalpy_of_homolysis_kj_per_mol": 450}
{"bond": "S-H", "radicals_formed": "N#Cc1ncc([S])cn1 + hydrogen atom, [H]", "enthalpy_of_homolysis_kj_per_mol": 344}

NCc1cnc(F)nc1

{"bond": "C-N", "radicals_formed": "amino radical, [NH2] + [CH2]c1cnc(F)nc1", "enthalpy_of_homolysis_kj_per_mol": 312}
{"bond": "C-C", "radicals_formed": "[CH2]N + Fc1nc[c]cn1", "enthalpy_of_homolysis_kj_per_mol": 413}
{"bond": "C-F", "radicals_formed": "NCc1cn[c]nc1 + fluorine atom, [F]", "enthalpy_of_homolysis_kj_per_mol": 542}
{"bond": "N-H", "radicals_formed": "[NH]Cc1cnc(F)nc1 + hydrogen atom, [H]", "enthalpy_of_homolysis_kj_per_mol": 421}
{"bond": "C-H", "radicals_formed": "N[CH]c1cnc(F)nc1 + hydrogen atom, [H]", "enthalpy_of_homolysis_kj_per_mol": 340}
{"bond": "C-H", "radicals_formed": "NCc1[c]nc(F)nc1 + hydrogen atom, [H]", "enthalpy_of_homolysis_kj_per_mol": 450}

NCc1cncnc1

{"bond": "C-N", "radicals_formed": "amino radical, [NH2] + [CH2]c1cncnc1", "enthalpy_of_homolysis_kj_per_mol": 308}
{"bond": "C-C", "radicals_formed": "[CH2]N + [c]1cncnc1", "enthalpy_of_homolysis_kj_per_mol": 405}
{"bond": "N-H", "radicals_formed": "[NH]Cc1cncnc1 + hydrogen atom, [H]", "enthalpy_of_homolysis_kj_per_mol": 421}
{"bond": "C-H", "radicals_formed": "N[CH]c1cncnc1 + hydrogen atom, [H]", "enthalpy_of_homolysis_kj_per_mol": 335}
{"bond": "C-H", "radicals_formed": "NCc1[c]ncnc1 + hydrogen atom, [H]", "enthalpy_of_homolysis_kj_per_mol": 444}
{"bond": "C-H", "radicals_formed": "NCc1cn[c]nc1 + hydrogen atom, [H]", "enthalpy_of_homolysis_kj_per_mol": 456}

NCc1ncc(N)cn1

{"bond": "C-N", "radicals_formed": "amino radical, [NH2] + [CH2]c1ncc(N)cn1", "enthalpy_of_homolysis_kj_per_mol": 313}
{"bond": "C-C", "radicals_formed": "[CH2]N + Nc1cn[c]nc1", "enthalpy_of_homolysis_kj_per_mol": 399}
{"bond": "C-N", "radicals_formed": "NCc1nc[c]cn1 + amino radical, [NH2]", "enthalpy_of_homolysis_kj_per_mol": 439}
{"bond": "N-H", "radicals_formed": "[NH]Cc1ncc(N)cn1 + hydrogen atom, [H]", "enthalpy_of_homolysis_kj_per_mol": 417}
{"bond": "C-H", "radicals_formed": "N[CH]c1ncc(N)cn1 + hydrogen atom, [H]", "enthalpy_of_homolysis_kj_per_mol": 323}
{"bond": "C-H", "radicals_formed": "NCc1n[c]c(N)cn1 + hydrogen atom, [H]", "enthalpy_of_homolysis_kj_per_mol": 441}
{"bond": "N-H", "radicals_formed": "[NH]c1cnc(CN)nc1 + hydrogen atom, [H]", "enthalpy_of_homolysis_kj_per_mol": 383}